Enthalpies of homolysis, calculated (gas phase, 298.15 K, ±2 kJ/mol):

CC(=O)NC1CC(=O)N(C=O)C1

bond: radicals formed | enthalpy of homolysis (kJ/mol)
C-C: methyl radical, [CH3] + O=[C]NC1CC(=O)N(C=O)C1 | 375
C-N: acetyl radical, C[C]=O + [NH]C1CC(=O)N(C=O)C1 | 405
C-N: CC([NH])=O + O=CN1C[CH]CC1=O | 393
C-N: CC(=O)NC1C[N]C(=O)C1 + formyl radical, [CH]=O | 422
C-H: [CH2]C(=O)NC1CC(=O)N(C=O)C1 + hydrogen atom, [H] | 412
N-H: CC(=O)[N]C1CC(=O)N(C=O)C1 + hydrogen atom, [H] | 450
C-H: CC(=O)N[C]1CC(=O)N(C=O)C1 + hydrogen atom, [H] | 392
C-H: CC(=O)NC1[CH]C(=O)N(C=O)C1 + hydrogen atom, [H] | 402
C-H: CC(=O)NC1CC(=O)N([C]=O)C1 + hydrogen atom, [H] | 406
C-H: CC(=O)NC1[CH]N(C=O)C(=O)C1 + hydrogen atom, [H] | 397

CC(=O)NC1CC(=O)N(CN)C1

C-C: methyl radical, [CH3] + NCN1CC(N[C]=O)CC1=O | 371
C-N: acetyl radical, C[C]=O + [NH]C1CC(=O)N(CN)C1 | 406
C-N: CC([NH])=O + NCN1C[CH]CC1=O | 395
C-N: CC(=O)NC1C[N]C(=O)C1 + [CH2]N | 381
C-N: [CH2]N1CC(NC(C)=O)CC1=O + amino radical, [NH2] | 338
C-H: [CH2]C(=O)NC1CC(=O)N(CN)C1 + hydrogen atom, [H] | 412
N-H: CC(=O)[N]C1CC(=O)N(CN)C1 + hydrogen atom, [H] | 450
C-H: CC(=O)N[C]1CC(=O)N(CN)C1 + hydrogen atom, [H] | 390
C-H: CC(=O)NC1[CH]C(=O)N(CN)C1 + hydrogen atom, [H] | 403
C-H: CC(=O)NC1CC(=O)N([CH]N)C1 + hydrogen atom, [H] | 393
N-H: CC(=O)NC1CC(=O)N(C[NH])C1 + hydrogen atom, [H] | 423
C-H: CC(=O)NC1[CH]N(CN)C(=O)C1 + hydrogen atom, [H] | 388

CC(=O)NC1CC(=O)N(Cl)C1

C-C: methyl radical, [CH3] + O=[C]NC1CC(=O)N(Cl)C1 | 375
C-N: acetyl radical, C[C]=O + [NH]C1CC(=O)N(Cl)C1 | 405
C-N: CC([NH])=O + O=C1C[CH]CN1Cl | 397
Cl-N: CC(=O)NC1C[N]C(=O)C1 + chlorine atom, [Cl] | 268
C-H: [CH2]C(=O)NC1CC(=O)N(Cl)C1 + hydrogen atom, [H] | 412
N-H: CC(=O)[N]C1CC(=O)N(Cl)C1 + hydrogen atom, [H] | 452
C-H: CC(=O)N[C]1CC(=O)N(Cl)C1 + hydrogen atom, [H] | 392
C-H: CC(=O)NC1[CH]C(=O)N(Cl)C1 + hydrogen atom, [H] | 404
C-H: CC(=O)NC1[CH]N(Cl)C(=O)C1 + hydrogen atom, [H] | 398